## Calculated tautomeric equilibria (isolated molecules, 298.15 K, machine-learned potential, ±0.014 eV)

tautomer A	tautomer B	ΔH (A to B) (eV)	ΔG (A to B) (eV)
C#CCCCN=O	C#CCCC=NO	-0.667	-0.664